Geometry and vibrations of C[C@@H]1O[C@H](NN)[C@@H]2[C@H]1CC[C@@H]2NO, C8H17N3O2 (computed, isolated molecules, Å, at the energy minimum)

30
C[C@@H]1O[C@H](NN)[C@@H]2[C@H]1CC[C@@H]2NO C8H17N3O2
C -0.2509 1.0523 -0.4246
H -0.8144 -0.1816 1.2386
N -1.4179 2.4111 1.2066
O -3.1451 -0.1869 -0.6863
C 1.0785 -0.7619 0.2930
C 1.2765 -1.4058 -1.0839
H -0.2828 -2.1449 -2.4337
H 1.4447 -0.6214 -1.8243
C 1.8512 0.5358 0.5197
H -2.8334 0.7296 -0.5869
H 2.9358 0.0754 2.3213
H 0.0036 -3.1639 -1.0306
H 2.7619 0.5555 -0.0849
H -2.5658 -1.4828 -1.9954
H 2.1387 -2.0701 -1.1165
C 2.1959 0.7952 1.9707
C -0.0461 -2.1298 -1.3693
H 1.2687 -1.4837 1.0885
H -0.4828 2.4371 1.6025
O 0.9911 1.5847 0.0456
C -1.1320 -1.3743 -0.5710
H -1.6500 -2.0509 0.1152
H -0.2255 0.9544 -1.5111
C -0.3824 -0.3133 0.2472
H 1.3065 0.7083 2.5962
H -1.2347 2.7855 -0.7169
N -1.3386 1.9599 -0.1431
H -1.9668 1.7407 1.7266
N -2.0888 -0.7515 -1.4806
H 2.6047 1.7974 2.0873

Harmonic vibrations (cm^-1): 36, 77, 128, 133, 194, 216, 236, 252, 270, 281, 322, 339, 403, 440, 482, 503, 563, 632, 643, 682, 695, 748, 790, 847, 878, 885, 912, 926, 947, 958, 979, 1001, 1019, 1026, 1050, 1051, 1083, 1107, 1112, 1144, 1163, 1183, 1195, 1212, 1246, 1267, 1284, 1294, 1302, 1326, 1334, 1336, 1343, 1364, 1367, 1377, 1401, 1416, 1434, 1442, 1489, 1494, 1503, 1510, 1524, 1556, 1676, 3013, 3028, 3034, 3046, 3056, 3066, 3068, 3090, 3096, 3111, 3112, 3126, 3456, 3502, 3538, 3572, 3578
Zero-point energy: 7.285 eV
Entropy at 298.15 K (vibrations below 60 cm^-1 counted as 60): 452.5 J/(mol K)
Rotational constants (GHz): 1.029, 0.811, 0.520